A distorted molecule: computed positions (Å), displacements from the relaxed shape (Å), forces (eV/Å, ±0.009) and work on the way back, half of force times distance (eV); atoms in the order of the SMILES, hydrogens last

OC[C@H](CC(F)(F)F)c1ccc(Cl)cc1:

{"atoms": ["O", "C", "C", "C", "C", "F", "F", "F", "C", "C", "C", "C", "Cl", "C", "C", "H", "H", "H", "H", "H", "H", "H", "H", "H", "H"],
 "positions": [[0.683, -1.538, -2.464], [0.76, -1.93, -1.083], [0.906, -0.803, -0.119], [1.11, -1.269, 1.198], [1.568, -0.141, 2.266], [0.66, 0.813, 2.423], [2.748, 0.428, 1.823], [1.927, -0.769, 3.464], [-0.114, 0.309, -0.362], [-1.425, -0.047, 0.038], [-2.528, 0.83, -0.169], [-2.208, 2.096, -0.692], [-3.542, 3.268, -0.89], [-0.938, 2.459, -1.019], [0.082, 1.498, -0.803], [-0.024, -0.948, -2.498], [-0.112, -2.595, -0.792], [1.639, -2.501, -1.001], [1.845, -0.185, -0.44], [0.234, -1.628, 1.682], [1.881, -2.057, 1.358], [-1.65, -1.062, 0.412], [-3.529, 0.554, 0.082], [-0.661, 3.397, -1.384], [1.082, 1.78, -1.084]],
 "displacements": [[0.006, 0.014, -0.029], [0.01, -0.003, -0.005], [-0.054, -0.075, 0.032], [-0.017, -0.033, -0.083], [-0.018, 0.044, 0.009], [-0.012, 0.046, -0.036], [0.043, 0.004, -0.019], [0.072, -0.038, 0.013], [0.053, 0.043, -0.048], [0.056, 0.024, 0.023], [-0.008, -0.003, -0.014], [0.033, 0.002, -0.023], [-0.013, 0.039, -0.008], [0.008, 0.006, -0.005], [0.001, -0.035, 0.033], [0.03, -0.011, 0.036], [0.033, -0.116, -0.021], [0.038, 0.102, -0.003], [-0.043, 0.057, 0.018], [0.036, 0.024, 0.013], [0.001, -0.031, 0.051], [0.057, -0.012, -0.008], [0.005, -0.018, -0.025], [0.087, -0.04, 0.027], [-0.011, -0.03, 0.014]],
 "forces": [[1.504, -1.472, 1.295], [-1.441, -0.678, -0.952], [2.254, 4.425, -4.17], [1.562, 0.49, 5.574], [1.799, -1.966, -1.386], [0.647, -0.484, 0.627], [-1.445, -0.161, 0.581], [-1.23, 1.353, -1.588], [-2.775, -6.154, 3.496], [-2.111, 0.265, -0.598], [2.331, -0.519, 0.103], [-1.771, 0.48, 0.162], [0.768, -0.648, 0.041], [0.648, -1.713, 0.699], [1.415, 5.104, -2.47], [-1.77, 1.516, -0.427], [0.727, 0.7, -0.363], [1.019, -0.997, -0.024], [-0.871, -1.573, 0.412], [-1.063, -0.625, 0.206], [-0.439, 0.513, -0.622], [0.238, 0.692, -0.139], [-0.333, -0.026, 0.086], [0.038, 1.256, -0.484], [0.295, 0.221, -0.059]],
 "work": [[0.025], [0.004], [0.294], [0.253], [0.066], [0.026], [0.037], [0.08], [0.29], [0.063], [0.009], [0.031], [0.018], [0.004], [0.129], [0.043], [0.025], [0.031], [0.022], [0.025], [0.024], [-0.003], [0.002], [0.03], [0.005]]}

Sum of the work: 1.532 eV. Energy above the relaxed shape: 1.510 eV